# Bond lengths and angles (computed, isolated molecules, atoms numbered as in the SMILES, hydrogens last)

## NNc1ccc2cnc(COc3ncns3)cc2c1

{"bond": "N1-N2", "length_angstrom": 1.404}
{"bond": "N2-C3", "length_angstrom": 1.386}
{"bond": "C3:C4", "length_angstrom": 1.425}
{"bond": "C4:C5", "length_angstrom": 1.364}
{"bond": "C5:C6", "length_angstrom": 1.417}
{"bond": "C6:C7", "length_angstrom": 1.413}
{"bond": "C7:N8", "length_angstrom": 1.313}
{"bond": "N8:C9", "length_angstrom": 1.363}
{"bond": "C9-C10", "length_angstrom": 1.498}
{"bond": "C10-O11", "length_angstrom": 1.451}
{"bond": "O11-C12", "length_angstrom": 1.321}
{"bond": "C12:N13", "length_angstrom": 1.306}
{"bond": "N13:C14", "length_angstrom": 1.368}
{"bond": "C14:N15", "length_angstrom": 1.307}
{"bond": "N15:S16", "length_angstrom": 1.660}
{"bond": "C9:C17", "length_angstrom": 1.372}
{"bond": "C17:C18", "length_angstrom": 1.414}
{"bond": "C18:C19", "length_angstrom": 1.414}
{"bond": "C19:C3", "length_angstrom": 1.378}
{"bond": "C18:C6", "length_angstrom": 1.412}
{"bond": "S16:C12", "length_angstrom": 1.724}
{"bond": "N1-H20", "length_angstrom": 1.016}
{"bond": "N1-H21", "length_angstrom": 1.011}
{"bond": "N2-H22", "length_angstrom": 1.005}
{"bond": "C4-H23", "length_angstrom": 1.083}
{"bond": "C5-H24", "length_angstrom": 1.082}
{"bond": "C7-H25", "length_angstrom": 1.085}
{"bond": "C10-H26", "length_angstrom": 1.087}
{"bond": "C10-H27", "length_angstrom": 1.085}
{"bond": "C14-H28", "length_angstrom": 1.080}
{"bond": "C17-H29", "length_angstrom": 1.082}
{"bond": "C19-H30", "length_angstrom": 1.081}

{"angle": "N1-N2-C3", "value_degrees": 120.6}
{"angle": "N2-C3-C4", "value_degrees": 117.3}
{"angle": "N2-C3-C19", "value_degrees": 122.9}
{"angle": "C4-C3-C19", "value_degrees": 119.8}
{"angle": "C3-C4-C5", "value_degrees": 120.8}
{"angle": "C4-C5-C6", "value_degrees": 120.4}
{"angle": "C5-C6-C7", "value_degrees": 122.6}
{"angle": "C5-C6-C18", "value_degrees": 119.1}
{"angle": "C7-C6-C18", "value_degrees": 118.3}
{"angle": "C6-C7-N8", "value_degrees": 124.4}
{"angle": "C7-N8-C9", "value_degrees": 117.1}
{"angle": "N8-C9-C10", "value_degrees": 114.9}
{"angle": "N8-C9-C17", "value_degrees": 123.7}
{"angle": "C10-C9-C17", "value_degrees": 121.4}

## OC(O)(Cl)Cc1ccc(F)cc1

{"bond": "O1-C2", "length_angstrom": 1.362}
{"bond": "C2-O3", "length_angstrom": 1.379}
{"bond": "C2-Cl4", "length_angstrom": 1.848}
{"bond": "C2-C5", "length_angstrom": 1.523}
{"bond": "C5-C6", "length_angstrom": 1.502}
{"bond": "C6:C7", "length_angstrom": 1.395}
{"bond": "C7:C8", "length_angstrom": 1.389}
{"bond": "C8:C9", "length_angstrom": 1.383}
{"bond": "C9-F10", "length_angstrom": 1.342}
{"bond": "C9:C11", "length_angstrom": 1.382}
{"bond": "C11:C12", "length_angstrom": 1.391}
{"bond": "C12:C6", "length_angstrom": 1.396}
{"bond": "O1-H13", "length_angstrom": 0.963}
{"bond": "O3-H14", "length_angstrom": 0.963}
{"bond": "C5-H15", "length_angstrom": 1.088}
{"bond": "C5-H16", "length_angstrom": 1.090}
{"bond": "C7-H17", "length_angstrom": 1.081}
{"bond": "C8-H18", "length_angstrom": 1.080}
{"bond": "C11-H19", "length_angstrom": 1.080}
{"bond": "C12-H20", "length_angstrom": 1.082}

{"angle": "O1-C2-O3", "value_degrees": 108.7}
{"angle": "O1-C2-Cl4", "value_degrees": 109.4}
{"angle": "O1-C2-C5", "value_degrees": 108.3}
{"angle": "O3-C2-Cl4", "value_degrees": 107.6}
{"angle": "O3-C2-C5", "value_degrees": 114.2}
{"angle": "Cl4-C2-C5", "value_degrees": 108.5}
{"angle": "C2-C5-C6", "value_degrees": 113.6}
{"angle": "C5-C6-C7", "value_degrees": 121.1}
{"angle": "C5-C6-C12", "value_degrees": 120.3}
{"angle": "C7-C6-C12", "value_degrees": 118.7}
{"angle": "C6-C7-C8", "value_degrees": 121.0}
{"angle": "C7-C8-C9", "value_degrees": 118.5}
{"angle": "C8-C9-F10", "value_degrees": 118.8}
{"angle": "C8-C9-C11", "value_degrees": 122.3}